**Calculated reaction enthalpies from bond strengths (isolated molecules, 298.15 K, bond dissociation enthalpies in kcal/mol, from a machine-learned potential, ±0.6 kcal/mol)**

COC(=O)CC=CC(=O)CC#N + chlorine (ClCl) → COC(=O)CCl + N#CCC(=O)C=CCl
Broken: C-C in COC(=O)CC=CC(=O)CC#N 97.8, Cl-Cl in chlorine (ClCl) 57.8
Formed: C-Cl in COC(=O)CCl 76.2, C-Cl in N#CCC(=O)C=CCl 94.2
ΔH = 155.6 - 170.4 = -14.8 kcal/mol